**Bond dissociation enthalpy by substituent (calculated, isolated molecules, 298.15 K, ±0.5 kcal/mol)**

| substituent | molecule | product | bond dissociation enthalpy (kcal/mol) |
| --- | --- | --- | --- |
| H | C1=CC(c2ccncc2)C1 | [C]1=CCC1c1ccncc1 + [H] | 111.9 |
| benzyl | C1=C(Cc2ccccc2)CC1c1ccncc1 | [C]1=C(Cc2ccccc2)CC1c1ccncc1 + [H] | 111.9 |
| cyclopropyl | C1=C(C2CC2)CC1c1ccncc1 | [C]1=C(C2CC2)CC1c1ccncc1 + [H] | 112.3 |
| methylthio | CSC1=CC(c2ccncc2)C1 | CSC1=[C]C(c2ccncc2)C1 + [H] | 113.3 |
| cyano | N#CC1=CC(c2ccncc2)C1 | N#CC1=[C]C(c2ccncc2)C1 + [H] | 113.4 |